Calculated conformers (gas phase, atoms numbered as in the SMILES, hydrogens last, ±0.4 kJ/mol):

NC[C@H]1CCC[C@@H]1C(=O)OO

| conformer | shape | energy above the lowest (kJ/mol) |
| --- | --- | --- |
| 1 | H12-N1-C2-C3 -66°; N1-C2-C3-C4 -176°; C6-C7-C8-O9 -81°; C7-C8-O10-O11 -177°; C8-O10-O11-H24 -1°; hydrogen bond O11-H···O9 1.83 Å | 0.0 |
| 2 | H12-N1-C2-C3 -171°; N1-C2-C3-C4 174°; C6-C7-C8-O9 -51°; C7-C8-O10-O11 178°; C8-O10-O11-H24 0°; hydrogen bond O11-H···O9 1.84 Å | 3.4 |
| 3 | H12-N1-C2-C3 75°; N1-C2-C3-C4 -58°; C6-C7-C8-O9 -136°; C7-C8-O10-O11 178°; C8-O10-O11-H24 1°; hydrogen bond O11-H···O9 1.83 Å | 6.2 |
| 4 | H12-N1-C2-C3 65°; N1-C2-C3-C4 172°; C6-C7-C8-O9 139°; C7-C8-O10-O11 -178°; C8-O10-O11-H24 1°; hydrogen bond O11-H···O9 1.83 Å | 7.5 |

NC[C@H]1CCC[C@@H]1C1CC1

| conformer | shape | energy above the lowest (kJ/mol) |
| --- | --- | --- |
| 1 | H11-N1-C2-C3 179°; N1-C2-C3-C4 177°; C6-C7-C8-C9 90° | 0.0 |
| 2 | H11-N1-C2-C3 -64°; N1-C2-C3-C4 65°; C6-C7-C8-C9 152° | 0.4 |
| 3 | H11-N1-C2-C3 -56°; N1-C2-C3-C4 63°; C6-C7-C8-C9 151° | 1.1 |
| 4 | H11-N1-C2-C3 63°; N1-C2-C3-C4 171°; C6-C7-C8-C9 157° | 4.1 |
| 5 | H11-N1-C2-C3 -66°; N1-C2-C3-C4 -179°; C6-C7-C8-C9 159° | 4.2 |

NC[C@H]1CCC[C@H]1C=O

| conformer | shape | energy above the lowest (kJ/mol) |
| --- | --- | --- |
| 1 | H10-N1-C2-C3 180°; N1-C2-C3-C4 -173°; C6-C7-C8-O9 14° | 0.0 |
| 2 | H10-N1-C2-C3 -55°; N1-C2-C3-C4 178°; C6-C7-C8-O9 -140° | 2.9 |
| 3 | H10-N1-C2-C3 177°; N1-C2-C3-C4 68°; C6-C7-C8-O9 14° | 3.7 |
| 4 | H10-N1-C2-C3 66°; N1-C2-C3-C4 63°; C6-C7-C8-O9 -130° | 5.6 |
| 5 | H10-N1-C2-C3 149°; N1-C2-C3-C4 -60°; C6-C7-C8-O9 -133° | 5.9 |

NC[C@H]1CCC[C@@H]1C=O

| conformer | shape | energy above the lowest (kJ/mol) |
| --- | --- | --- |
| 1 | H10-N1-C2-C3 -175°; N1-C2-C3-C4 -175°; C6-C7-C8-O9 -117° | 0.0 |
| 2 | H10-N1-C2-C3 172°; N1-C2-C3-C4 -178°; C6-C7-C8-O9 -6° | 2.9 |
| 3 | H10-N1-C2-C3 77°; N1-C2-C3-C4 -62°; C6-C7-C8-O9 -127° | 3.1 |
| 4 | H10-N1-C2-C3 -67°; N1-C2-C3-C4 63°; C6-C7-C8-O9 5° | 4.8 |
| 5 | H10-N1-C2-C3 -170°; N1-C2-C3-C4 -58°; C6-C7-C8-O9 -126° | 5.1 |